**Computed electron affinities of radicals (gas phase, 298.15 K, ±0.02 eV)**

| radical | anion | electron affinity (eV) |
| --- | --- | --- |
| CC(=O)[C]1CCC(C(C)=O)CC1 | CC(=O)[C-]1CCC(C(C)=O)CC1 | 1.683 |
| OCc1ccc([S])[nH]1 | OCc1ccc([S-])[nH]1 | 2.091 |
| [CH2]C(=O)C1CCC(C(C)=O)CC1 | [CH2-]C(=O)C1CCC(C(C)=O)CC1 | 2.166 |
| OCC1=CC=C(S)[N]1 | OCc1ccc(S)[n-]1 | 2.450 |
| [O]Cc1ccc(S)[nH]1 | [O-]Cc1ccc(S)[nH]1 | 2.527 |